Computed bond strengths (isolated molecules, 298.15 K, machine-learned potential, ±0.5 kcal/mol)

CC(=O)C(C)CN(C)C

{"bond": "C-H", "radicals_formed": "[CH2]C(CN(C)C)C(C)=O + hydrogen atom, [H]", "bond_dissociation_enthalpy_kcal_per_mol": 101.2}
{"bond": "C-H", "radicals_formed": "[CH2]C(=O)C(C)CN(C)C + hydrogen atom, [H]", "bond_dissociation_enthalpy_kcal_per_mol": 96.6}
{"bond": "C-H", "radicals_formed": "[CH2]N(C)CC(C)C(C)=O + hydrogen atom, [H]", "bond_dissociation_enthalpy_kcal_per_mol": 93.6}
{"bond": "C-H", "radicals_formed": "CC(=O)C(C)[CH]N(C)C + hydrogen atom, [H]", "bond_dissociation_enthalpy_kcal_per_mol": 91.3}
{"bond": "C-H", "radicals_formed": "C[C](CN(C)C)C(C)=O + hydrogen atom, [H]", "bond_dissociation_enthalpy_kcal_per_mol": 89.3}
{"bond": "C-C", "radicals_formed": "methyl radical, [CH3] + CC([C]=O)CN(C)C", "bond_dissociation_enthalpy_kcal_per_mol": 84.9}
{"bond": "C-C", "radicals_formed": "acetyl radical, C[C]=O + C[CH]CN(C)C", "bond_dissociation_enthalpy_kcal_per_mol": 82.0}
{"bond": "C-C", "radicals_formed": "CC(=O)[CH]CN(C)C + methyl radical, [CH3]", "bond_dissociation_enthalpy_kcal_per_mol": 81.7}
{"bond": "C-N", "radicals_formed": "[CH2]C(C)C(C)=O + C[N]C", "bond_dissociation_enthalpy_kcal_per_mol": 80.7}
{"bond": "C-N", "radicals_formed": "C[N]CC(C)C(C)=O + methyl radical, [CH3]", "bond_dissociation_enthalpy_kcal_per_mol": 77.8}
{"bond": "C-C", "radicals_formed": "C[CH]C(C)=O + [CH2]N(C)C", "bond_dissociation_enthalpy_kcal_per_mol": 72.0}

O=CCCC(=O)CF

{"bond": "C-F", "radicals_formed": "[CH2]C(=O)CCC=O + fluorine atom, [F]", "bond_dissociation_enthalpy_kcal_per_mol": 104.6}
{"bond": "C-H", "radicals_formed": "O=CC[CH]C(=O)CF + hydrogen atom, [H]", "bond_dissociation_enthalpy_kcal_per_mol": 93.2}
{"bond": "C-H", "radicals_formed": "O=C[CH]CC(=O)CF + hydrogen atom, [H]", "bond_dissociation_enthalpy_kcal_per_mol": 92.6}
{"bond": "C-H", "radicals_formed": "O=CCCC(=O)[CH]F + hydrogen atom, [H]", "bond_dissociation_enthalpy_kcal_per_mol": 91.3}
{"bond": "C-H", "radicals_formed": "O=[C]CCC(=O)CF + hydrogen atom, [H]", "bond_dissociation_enthalpy_kcal_per_mol": 90.3}
{"bond": "C-C", "radicals_formed": "[CH2]CC=O + O=[C]CF", "bond_dissociation_enthalpy_kcal_per_mol": 86.7}
{"bond": "C-C", "radicals_formed": "formyl radical, [CH]=O + [CH2]CC(=O)CF", "bond_dissociation_enthalpy_kcal_per_mol": 84.8}
{"bond": "C-C", "radicals_formed": "O=[C]CCC=O + [CH2]F", "bond_dissociation_enthalpy_kcal_per_mol": 84.6}
{"bond": "C-C", "radicals_formed": "[CH2]C=O + [CH2]C(=O)CF", "bond_dissociation_enthalpy_kcal_per_mol": 77.9}

CCc1c[nH]c(F)n1

{"bond": "C-F", "radicals_formed": "CCc1c[nH][c]n1 + fluorine atom, [F]", "bond_dissociation_enthalpy_kcal_per_mol": 129.3}
{"bond": "C-H", "radicals_formed": "CCc1[c][nH]c(F)n1 + hydrogen atom, [H]", "bond_dissociation_enthalpy_kcal_per_mol": 120.8}
{"bond": "C-C", "radicals_formed": "ethyl radical, [CH2]C + Fc1n[c]c[nH]1", "bond_dissociation_enthalpy_kcal_per_mol": 109.7}
{"bond": "C-H", "radicals_formed": "[CH2]Cc1c[nH]c(F)n1 + hydrogen atom, [H]", "bond_dissociation_enthalpy_kcal_per_mol": 102.3}
{"bond": "C-H", "radicals_formed": "C[CH]c1c[nH]c(F)n1 + hydrogen atom, [H]", "bond_dissociation_enthalpy_kcal_per_mol": 87.9}
{"bond": "N-H", "radicals_formed": "CCC1=C[N]C(F)=N1 + hydrogen atom, [H]", "bond_dissociation_enthalpy_kcal_per_mol": 87.8}
{"bond": "C-C", "radicals_formed": "methyl radical, [CH3] + [CH2]c1c[nH]c(F)n1", "bond_dissociation_enthalpy_kcal_per_mol": 78.3}